Calculated reaction thermochemistry (isolated molecules, 298.15 K, ±0.6 kcal/mol):

| reaction | type | reaction enthalpy (kcal/mol) | ΔG (kcal/mol) | log10 K |
| --- | --- | --- | --- | --- |
| O=C=NCBr + ammonia, N ⇌ NCN=C=O + hydrogen bromide, Br | exchange of bromine for amino | -2.7 | -2.0 | 1.4 |
| O=C=NCBr + chlorine, ClCl ⇌ O=C=NC(Cl)Br + hydrogen chloride, Cl | chlorination of a saturated carbon | -27.4 | -26.6 | 19.5 |
| O=C=NCBr + hydrogen chloride, Cl ⇌ O=C=NCCl + hydrogen bromide, Br | exchange of bromine for chlorine | -0.6 | -0.7 | 0.5 |
| COCCC(=O)OC + water, O ⇌ methanol, CO + COCCC(=O)O | hydrolysis of the C(=O)-O bond | 4.9 | 3.6 | -2.7 |
| COCCC(=O)OC + methane, C ⇌ CCCOC + methyl formate, COC=O | exchange of groups with methane | 9.3 | 7.3 | -5.4 |
| COCCC(=O)OC + methane, C ⇌ CCOC + methyl acetate, COC(C)=O | exchange of groups with methane | 2.1 | -0.6 | 0.4 |
| COCCC(=O)OC + chlorine, ClCl ⇌ COC(=O)CC(Cl)OC + hydrogen chloride, Cl | chlorination of a saturated carbon | -34.2 | -33.5 | 24.6 |
| COCCC(=O)OC + chlorine, ClCl ⇌ COC(=O)CCOCCl + hydrogen chloride, Cl | chlorination of a saturated carbon | -32.7 | -31.8 | 23.3 |
| NC(O)CC1CCC1 + hydrogen, [H][H] ⇌ CCCCCC(N)O | opening of the four-membered ring with hydrogen | -33.5 | -26.6 | 19.5 |
| NC(O)CC1CCC1 + hydrogen, [H][H] ⇌ CCC(C)CC(N)O | opening of the four-membered ring with hydrogen | -34.3 | -26.9 | 19.7 |
| NC(O)CC1CCC1 + chlorine, ClCl ⇌ NC(O)C(Cl)C1CCC1 + hydrogen chloride, Cl | chlorination of a saturated carbon | -32.1 | -31.0 | 22.7 |
| NC(O)CC1CCC1 + methane, C ⇌ CC(N)O + methylcyclobutane, CC1CCC1 | exchange of groups with methane | 2.7 | 0.8 | -0.6 |
| NC(O)CC1CCC1 + methane, C ⇌ ethylcyclobutane, CCC1CCC1 + NCO | exchange of groups with methane | 7.1 | 5.1 | -3.7 |
| NC(O)CC1CCC1 + chlorine, ClCl ⇌ NC(O)CC1(Cl)CCC1 + hydrogen chloride, Cl | chlorination of a saturated carbon | -33.6 | -32.2 | 23.6 |
| NC(O)CC1CCC1 ⇌ NC=CC1CCC1 + water, O | loss of water | 11.3 | 0.1 | -0.1 |
| NC(O)CC1CCC1 ⇌ NC(=O)CC1CCC1 + hydrogen, [H][H] | loss of hydrogen from the alcohol | 1.0 | -8.1 | 5.9 |
| Clc1c[nH]cn1 + nitric acid, O[N+](=O)[O-] ⇌ O=[N+]([O-])c1[nH]cnc1Cl + water, O | nitration of the aromatic ring with nitric acid | -25.3 | -23.9 | 17.5 |
| Clc1c[nH]cn1 + nitric acid, O[N+](=O)[O-] ⇌ O=[N+]([O-])c1nc(Cl)c[nH]1 + water, O | nitration of the aromatic ring with nitric acid | -25.1 | -23.8 | 17.4 |
| Clc1c[nH]cn1 + chlorine, ClCl ⇌ Clc1nc[nH]c1Cl + hydrogen chloride, Cl | chlorination of the aromatic ring | -25.1 | -24.7 | 18.1 |
| Clc1c[nH]cn1 + chlorine, ClCl ⇌ Clc1c[nH]c(Cl)n1 + hydrogen chloride, Cl | chlorination of the aromatic ring | -26.7 | -26.2 | 19.2 |